Bond dissociation enthalpy by substituent, calculated (gas phase, 298.15 K, from a machine-learned potential, ±0.5 kcal/mol)

substituent: molecule | product | bond dissociation enthalpy (kcal/mol)
- fluoro: CS(=O)(=O)OCC(=O)NCF | CS(=O)(=O)O[CH]C(=O)NCF + [H] | 94.2
- vinyl: C=CCNC(=O)COS(C)(=O)=O | C=CCNC(=O)[CH]OS(C)(=O)=O + [H] | 94.8
- H: CNC(=O)COS(C)(=O)=O | CNC(=O)[CH]OS(C)(=O)=O + [H] | 94.9
- isopropyl: CC(C)CNC(=O)COS(C)(=O)=O | CC(C)CNC(=O)[CH]OS(C)(=O)=O + [H] | 95.2
- aminomethyl: CS(=O)(=O)OCC(=O)NCCN | CS(=O)(=O)O[CH]C(=O)NCCN + [H] | 95.2
- trifluoromethyl: CS(=O)(=O)OCC(=O)NCC(F)(F)F | CS(=O)(=O)O[CH]C(=O)NCC(F)(F)F + [H] | 95.2
- acetoxy: CC(=O)OCNC(=O)COS(C)(=O)=O | CC(=O)OCNC(=O)[CH]OS(C)(=O)=O + [H] | 95.7

- 4-cyanophenyl: CC(=O)CC(CO)c1ccc(C#N)cc1 | [CH2]C(C)=O + N#Cc1ccc([CH]CO)cc1 | 73.3
- 4-pyridyl: CC(=O)CC(CO)c1ccncc1 | [CH2]C(C)=O + OC[CH]c1ccncc1 | 74.2
- acetamido: CC(=O)CC(CO)NC(C)=O | [CH2]C(C)=O + CC(=O)N[CH]CO | 79.4
- methoxycarbonyl: COC(=O)C(CO)CC(C)=O | COC(=O)[CH]CO + [CH2]C(C)=O | 80.2
- methoxy: COC(CO)CC(C)=O | CO[CH]CO + [CH2]C(C)=O | 81.0
- 2-oxopropyl: CC(=O)CC(CO)CC(C)=O | [CH2]C(C)=O + CC(=O)C[CH]CO | 83.5
- hydroxy: CC(=O)CC(O)CO | [CH2]C(C)=O + O[CH]CO | 83.6
- nitro: CC(=O)CC(CO)[N+](=O)[O-] | [CH2]C(C)=O + O=[N+]([O-])[CH]CO | 84.5
- H: CC(=O)CCCO | [CH2]C(C)=O + [CH2]CO | 85.8

- dimethylamino: CN(C)c1ccc2ccc(C(N)=O)cc2n1 | CN(C)c1ccc2ccc(C(N)=O)[c]c2n1 + [H] | 112.6
- amino: NC(=O)c1ccc2ccc(N)nc2c1 | NC(=O)c1[c]c2nc(N)ccc2cc1 + [H] | 112.7
- methoxy: COc1ccc2ccc(C(N)=O)cc2n1 | COc1ccc2ccc(C(N)=O)[c]c2n1 + [H] | 112.8
- cyclopropyl: NC(=O)c1ccc2ccc(C3CC3)nc2c1 | NC(=O)c1[c]c2nc(C3CC3)ccc2cc1 + [H] | 112.8
- acetamido: CC(=O)Nc1ccc2ccc(C(N)=O)cc2n1 | CC(=O)Nc1ccc2ccc(C(N)=O)[c]c2n1 + [H] | 112.8
- aminomethyl: NCc1ccc2ccc(C(N)=O)cc2n1 | NCc1ccc2ccc(C(N)=O)[c]c2n1 + [H] | 112.8
- tert-butyl: CC(C)(C)c1ccc2ccc(C(N)=O)cc2n1 | CC(C)(C)c1ccc2ccc(C(N)=O)[c]c2n1 + [H] | 112.8
- methylthio: CSc1ccc2ccc(C(N)=O)cc2n1 | CSc1ccc2ccc(C(N)=O)[c]c2n1 + [H] | 112.8
- isopropyl: CC(C)c1ccc2ccc(C(N)=O)cc2n1 | CC(C)c1ccc2ccc(C(N)=O)[c]c2n1 + [H] | 112.9
- ethyl: CCc1ccc2ccc(C(N)=O)cc2n1 | CCc1ccc2ccc(C(N)=O)[c]c2n1 + [H] | 112.9
- methyl: Cc1ccc2ccc(C(N)=O)cc2n1 | Cc1ccc2ccc(C(N)=O)[c]c2n1 + [H] | 112.9
- carbamoyl: NC(=O)c1ccc2ccc(C(N)=O)nc2c1 | NC(=O)c1[c]c2nc(C(N)=O)ccc2cc1 + [H] | 112.9
- hydroxy: NC(=O)c1ccc2ccc(O)nc2c1 | NC(=O)c1[c]c2nc(O)ccc2cc1 + [H] | 112.9
- vinyl: C=Cc1ccc2ccc(C(N)=O)cc2n1 | C=Cc1ccc2ccc(C(N)=O)[c]c2n1 + [H] | 113.0
- hydroxymethyl: NC(=O)c1ccc2ccc(CO)nc2c1 | NC(=O)c1[c]c2nc(CO)ccc2cc1 + [H] | 113.0
- H: NC(=O)c1ccc2cccnc2c1 | NC(=O)c1[c]c2ncccc2cc1 + [H] | 113.0
- mercapto: NC(=O)c1ccc2ccc(S)nc2c1 | NC(=O)c1[c]c2nc(S)ccc2cc1 + [H] | 113.0
- acetyl: CC(=O)c1ccc2ccc(C(N)=O)cc2n1 | CC(=O)c1ccc2ccc(C(N)=O)[c]c2n1 + [H] | 113.0
- acetoxy: CC(=O)Oc1ccc2ccc(C(N)=O)cc2n1 | CC(=O)Oc1ccc2ccc(C(N)=O)[c]c2n1 + [H] | 113.1
- carboxy: NC(=O)c1ccc2ccc(C(=O)O)nc2c1 | NC(=O)c1[c]c2nc(C(=O)O)ccc2cc1 + [H] | 113.1
- formyl: NC(=O)c1ccc2ccc(C=O)nc2c1 | NC(=O)c1[c]c2nc(C=O)ccc2cc1 + [H] | 113.2
- ethynyl: C#Cc1ccc2ccc(C(N)=O)cc2n1 | C#Cc1ccc2ccc(C(N)=O)[c]c2n1 + [H] | 113.2
- methoxycarbonyl: COC(=O)c1ccc2ccc(C(N)=O)cc2n1 | COC(=O)c1ccc2ccc(C(N)=O)[c]c2n1 + [H] | 113.2
- fluoro: NC(=O)c1ccc2ccc(F)nc2c1 | NC(=O)c1[c]c2nc(F)ccc2cc1 + [H] | 113.2
- chloro: NC(=O)c1ccc2ccc(Cl)nc2c1 | NC(=O)c1[c]c2nc(Cl)ccc2cc1 + [H] | 113.3
- bromo: NC(=O)c1ccc2ccc(Br)nc2c1 | NC(=O)c1[c]c2nc(Br)ccc2cc1 + [H] | 113.3
- methylsulfonyl: CS(=O)(=O)c1ccc2ccc(C(N)=O)cc2n1 | CS(=O)(=O)c1ccc2ccc(C(N)=O)[c]c2n1 + [H] | 113.3
- trifluoromethyl: NC(=O)c1ccc2ccc(C(F)(F)F)nc2c1 | NC(=O)c1[c]c2nc(C(F)(F)F)ccc2cc1 + [H] | 113.4
- cyano: N#Cc1ccc2ccc(C(N)=O)cc2n1 | N#Cc1ccc2ccc(C(N)=O)[c]c2n1 + [H] | 113.5
- nitro: NC(=O)c1ccc2ccc([N+](=O)[O-])nc2c1 | NC(=O)c1[c]c2nc([N+](=O)[O-])ccc2cc1 + [H] | 113.6